Bonds broken and formed, computed (isolated molecules, 298.15 K, bond dissociation enthalpies in kcal/mol, from a machine-learned potential, ±0.5 kcal/mol):

O=[N+]([O-])c1nsnc1Cl + chloromethane, CCl → Cc1nsnc1[N+](=O)[O-] + chlorine, ClCl; broken C-Cl in O=[N+]([O-])c1nsnc1Cl 93.5, C-Cl in chloromethane, CCl 83.6; formed C-C in Cc1nsnc1[N+](=O)[O-] 109.2, Cl-Cl in chlorine, ClCl 57.8; ΔH 177.1 - 167.0 = 10.1 kcal/mol

O=[N+]([O-])c1ocnc1Cc1snnc1S + water, O → O=[N+]([O-])c1ocnc1O + Cc1snnc1S; broken C-C in O=[N+]([O-])c1ocnc1Cc1snnc1S 99.1, O-H in water, O 118.6; formed C-O in O=[N+]([O-])c1ocnc1O 124.2, C-H in Cc1snnc1S 87.7; ΔH 217.7 - 211.9 = 5.8 kcal/mol

O=[N+]([O-])c1onnc1Cl + water, O → O=[N+]([O-])c1onnc1O + hydrogen chloride, Cl; broken C-Cl in O=[N+]([O-])c1onnc1Cl 100.5, O-H in water, O 118.6; formed C-O in O=[N+]([O-])c1onnc1O 123.4, Cl-H in hydrogen chloride, Cl 103.0; ΔH 219.1 - 226.4 = -7.3 kcal/mol